Relaxed molecules, calculated positions (Å). Atoms in the order of the SMILES, hydrogens last

**COc1ccc(/C=C/C=C/[S@@](C)=O)cc1**

C1: at (-1.94, -2.67, -5.02)
O2: at (-0.70, -2.23, -4.51)
C3: at (-0.70, -1.70, -3.26)
C4: at (0.55, -1.29, -2.78)
C5: at (0.66, -0.74, -1.51)
C6: at (-0.47, -0.60, -0.68)
C7: at (-0.40, -0.04, 0.66)
C8: at (0.70, 0.38, 1.31)
C9: at (0.63, 0.93, 2.65)
C10: at (1.69, 1.37, 3.34)
S11: at (1.47, 1.95, 4.99)
C12: at (2.02, 3.64, 4.67)
O13: at (0.02, 2.03, 5.25)
C14: at (-1.70, -1.02, -1.19)
C15: at (-1.83, -1.57, -2.46)
H16: at (-2.65, -1.85, -5.09)
H17: at (-2.36, -3.46, -4.40)
H18: at (-1.74, -3.06, -6.01)
H19: at (1.41, -1.40, -3.42)
H20: at (1.63, -0.43, -1.17)
H21: at (-1.36, 0.05, 1.17)
H22: at (1.68, 0.31, 0.85)
H23: at (-0.34, 1.00, 3.13)
H24: at (2.71, 1.32, 2.97)
H25: at (1.96, 4.18, 5.62)
H26: at (3.05, 3.62, 4.32)
H27: at (1.36, 4.08, 3.93)
H28: at (-2.58, -0.91, -0.57)
H29: at (-2.80, -1.88, -2.81)

Angles: C1–O2–C3 117°, O2–C3–C4 115°, O2–C3–C15 124°, C4–C3–C15 120°, C3–C4–C5 120°, C4–C5–C6 121°, C5–C6–C7 123°, C5–C6–C14 117°, C7–C6–C14 120°, C6–C7–C8 127°, C7–C8–C9 122°, C8–C9–C10 124°, C9–C10–S11 119°, C10–S11–C12 96°, C10–S11–O13 108°, C12–S11–O13 106°, C6–C14–C15 122°, C3–C15–C14 119°

**Cc1ccc([C@@H]2CC[C@H](CF)C2=O)cc1**

C1: at (4.66, 1.04, -0.69)
C2: at (3.26, 0.52, -0.53)
C3: at (2.21, 1.36, -0.17)
C4: at (0.93, 0.87, 0.01)
C5: at (0.65, -0.48, -0.17)
C6: at (-0.75, -1.00, -0.01)
C7: at (-1.76, -0.52, -1.06)
C8: at (-3.13, -0.79, -0.42)
C9: at (-2.93, -0.48, 1.07)
C10: at (-3.37, 0.91, 1.49)
F11: at (-2.74, 1.85, 0.68)
C12: at (-1.42, -0.63, 1.30)
O13: at (-0.88, -0.45, 2.36)
C14: at (1.69, -1.33, -0.53)
C15: at (2.98, -0.84, -0.71)
H16: at (5.21, 0.48, -1.44)
H17: at (5.21, 0.98, 0.25)
H18: at (4.65, 2.09, -0.99)
H19: at (2.41, 2.42, -0.02)
H20: at (0.13, 1.55, 0.30)
H21: at (-0.73, -2.10, -0.03)
H22: at (-1.63, 0.54, -1.23)
H23: at (-1.64, -1.03, -2.01)
H24: at (-3.40, -1.84, -0.54)
H25: at (-3.92, -0.18, -0.86)
H26: at (-3.45, -1.18, 1.73)
H27: at (-4.44, 1.04, 1.37)
H28: at (-3.08, 1.11, 2.52)
H29: at (1.50, -2.38, -0.68)
H30: at (3.78, -1.51, -0.99)

Angles: C1–C2–C3 121°, C1–C2–C15 121°, C3–C2–C15 118°, C2–C3–C4 121°, C3–C4–C5 121°, C4–C5–C6 121°, C4–C5–C14 118°, C6–C5–C14 121°, C5–C6–C7 116°, C5–C6–C12 115°, C7–C6–C12 103°, C6–C7–C8 104°, C7–C8–C9 105°, C8–C9–C10 115°, C8–C9–C12 105°, C10–C9–C12 109°, C9–C10–F11 109°, C6–C12–C9 109°, C6–C12–O13 127°, C9–C12–O13 124°, C5–C14–C15 121°, C2–C15–C14 121°

**C=C[C@@H](OC/C=C\CO)c1ccc(Cl)cc1**

C1: at (0.47, -2.69, -1.25)
C2: at (-0.42, -1.69, -1.24)
C3: at (-0.33, -0.47, -0.37)
O4: at (0.77, -0.64, 0.51)
C5: at (0.85, 0.37, 1.51)
C6: at (-0.31, 0.34, 2.47)
C7: at (-0.65, -0.75, 3.18)
C8: at (0.10, -2.05, 3.12)
O9: at (-0.45, -2.95, 2.18)
C10: at (-0.19, 0.78, -1.21)
C11: at (0.99, 1.03, -1.90)
C12: at (1.13, 2.18, -2.67)
C13: at (0.06, 3.07, -2.76)
Cl14: at (0.23, 4.49, -3.73)
C15: at (-1.12, 2.84, -2.09)
C16: at (-1.24, 1.69, -1.30)
H17: at (0.34, -3.54, -1.90)
H18: at (1.33, -2.68, -0.60)
H19: at (-1.27, -1.71, -1.91)
H20: at (-1.26, -0.40, 0.21)
H21: at (0.92, 1.36, 1.04)
H22: at (1.79, 0.18, 2.02)
H23: at (-0.92, 1.23, 2.56)
H24: at (-1.53, -0.72, 3.81)
H25: at (1.16, -1.87, 2.90)
H26: at (0.04, -2.55, 4.08)
H27: at (-0.23, -2.61, 1.30)
H28: at (1.81, 0.33, -1.82)
H29: at (2.04, 2.38, -3.21)
H30: at (-1.94, 3.54, -2.16)
H31: at (-2.16, 1.51, -0.76)

Angles: C1–C2–C3 125°, C2–C3–O4 108°, C2–C3–C10 111°, O4–C3–C10 112°, C3–O4–C5 113°, O4–C5–C6 113°, C5–C6–C7 123°, C6–C7–C8 124°, C7–C8–O9 113°, C3–C10–C11 120°, C3–C10–C16 120°, C11–C10–C16 119°, C10–C11–C12 121°, C11–C12–C13 119°, C12–C13–Cl14 119°, C12–C13–C15 121°, Cl14–C13–C15 120°, C13–C15–C16 119°, C10–C16–C15 121°

**C=CCOC/C=C/c1ccccc1**

C1: at (3.32, -3.62, -1.07)
C2: at (2.08, -3.55, -0.60)
C3: at (1.52, -2.40, 0.16)
O4: at (2.49, -1.40, 0.32)
C5: at (2.03, -0.31, 1.09)
C6: at (0.97, 0.49, 0.40)
C7: at (-0.24, 0.72, 0.93)
C8: at (-1.33, 1.50, 0.33)
C9: at (-1.16, 2.27, -0.83)
C10: at (-2.23, 2.97, -1.37)
C11: at (-3.48, 2.93, -0.76)
C12: at (-3.66, 2.17, 0.39)
C13: at (-2.59, 1.47, 0.93)
H14: at (4.02, -2.82, -0.91)
H15: at (3.65, -4.49, -1.62)
H16: at (1.38, -4.37, -0.77)
H17: at (0.64, -2.01, -0.35)
H18: at (1.18, -2.74, 1.15)
H19: at (1.66, -0.66, 2.06)
H20: at (2.91, 0.31, 1.27)
H21: at (1.23, 0.86, -0.59)
H22: at (-0.46, 0.29, 1.90)
H23: at (-0.19, 2.32, -1.30)
H24: at (-2.08, 3.57, -2.26)
H25: at (-4.31, 3.48, -1.18)
H26: at (-4.62, 2.14, 0.87)
H27: at (-2.73, 0.88, 1.83)

Angles: C1–C2–C3 125°, C2–C3–O4 110°, C3–O4–C5 113°, O4–C5–C6 113°, C5–C6–C7 123°, C6–C7–C8 127°, C7–C8–C9 123°, C7–C8–C13 119°, C9–C8–C13 118°, C8–C9–C10 120°, C9–C10–C11 120°, C10–C11–C12 120°, C11–C12–C13 120°, C8–C13–C12 121°

**FC(F)(F)O[C@@H]1CC[C@@H](Oc2ccccc2)C1**

F1: at (-3.20, 0.77, -3.75)
C2: at (-1.86, 0.74, -3.77)
F3: at (-1.52, -0.55, -3.80)
F4: at (-1.46, 1.30, -4.90)
O5: at (-1.32, 1.41, -2.75)
C6: at (-1.58, 0.86, -1.43)
C7: at (-1.60, 2.04, -0.48)
C8: at (-0.11, 2.31, -0.27)
C9: at (0.48, 0.92, -0.11)
O10: at (0.36, 0.60, 1.28)
C11: at (0.94, -0.55, 1.72)
C12: at (1.67, -1.42, 0.92)
C13: at (2.24, -2.57, 1.49)
C14: at (2.08, -2.84, 2.84)
C15: at (1.35, -1.96, 3.63)
C16: at (0.78, -0.83, 3.08)
C17: at (-0.40, 0.00, -0.98)
H18: at (-2.53, 0.31, -1.47)
H19: at (-2.05, 1.72, 0.46)
H20: at (-2.17, 2.88, -0.88)
H21: at (0.30, 2.79, -1.16)
H22: at (0.10, 2.94, 0.60)
H23: at (1.54, 0.89, -0.38)
H24: at (1.80, -1.24, -0.14)
H25: at (2.80, -3.24, 0.86)
H26: at (2.52, -3.73, 3.27)
H27: at (1.22, -2.16, 4.68)
H28: at (0.21, -0.13, 3.68)
H29: at (-0.74, -0.84, -0.38)
H30: at (0.14, -0.40, -1.84)

Angles: F1–C2–F3 106°, F1–C2–F4 108°, F1–C2–O5 112°, F3–C2–F4 108°, F3–C2–O5 114°, F4–C2–O5 109°, C2–O5–C6 116°, O5–C6–C7 106°, O5–C6–C17 110°, C7–C6–C17 105°, C6–C7–C8 102°, C7–C8–C9 103°, C8–C9–O10 106°, C8–C9–C17 105°, O10–C9–C17 112°, C9–O10–C11 118°, O10–C11–C12 125°, O10–C11–C16 116°, C12–C11–C16 120°, C11–C12–C13 119°, C12–C13–C14 121°, C13–C14–C15 119°, C14–C15–C16 121°, C11–C16–C15 120°, C6–C17–C9 106°

**COC(=O)C[C@@H](N)F**

C1: at (-0.33, -1.89, 2.16)
O2: at (-0.60, -1.53, 0.80)
C3: at (-0.19, -0.30, 0.45)
O4: at (0.37, 0.45, 1.22)
C5: at (-0.57, 0.01, -0.97)
C6: at (0.38, 0.98, -1.65)
N7: at (0.43, 2.24, -1.02)
F8: at (1.64, 0.34, -1.68)
H9: at (-0.79, -1.17, 2.83)
H10: at (-0.76, -2.87, 2.29)
H11: at (0.74, -1.90, 2.33)
H12: at (-1.57, 0.44, -0.97)
H13: at (-0.60, -0.92, -1.53)
H14: at (0.11, 1.10, -2.69)
H15: at (1.06, 2.87, -1.50)
H16: at (0.69, 2.15, -0.05)

Angles: C1–O2–C3 115°, O2–C3–O4 123°, O2–C3–C5 111°, O4–C3–C5 126°, C3–C5–C6 113°, C5–C6–N7 113°, C5–C6–F8 106°, N7–C6–F8 112°